Conformers (calculated, gas phase, atoms numbered as in the SMILES, hydrogens last, ±0.4 kJ/mol)

C#C[C@H](CC[C@H]1S[C@@H](NC)SC[C@H]1C(=O)CS)[C@H]1CCN[C@H]1F:

conformer,shape,relative energy (kJ/mol)
1,C2-C3-C4-C5 55°; C3-C4-C5-C6 51°; C4-C5-C6-S7 57°; S7-C8-N9-C10 54°; C12-C13-C14-O15 -143°; C5 on C6 equatorial; N9 on C8 equatorial; C14 on C13 axial,0.00
2,C2-C3-C4-C5 104°; C3-C4-C5-C6 180°; C4-C5-C6-S7 -173°; S7-C8-N9-C10 57°; C12-C13-C14-O15 -92°; C5 on C6 equatorial; N9 on C8 equatorial; C14 on C13 axial,2.22
3,C2-C3-C4-C5 63°; C3-C4-C5-C6 -179°; C4-C5-C6-S7 171°; S7-C8-N9-C10 -158°; C12-C13-C14-O15 -128°,2.86
4,C2-C3-C4-C5 175°; C3-C4-C5-C6 -176°; C4-C5-C6-S7 70°; S7-C8-N9-C10 76°; C12-C13-C14-O15 -127°,4.05
5,C2-C3-C4-C5 150°; C3-C4-C5-C6 -60°; C4-C5-C6-S7 99°; S7-C8-N9-C10 -76°; C12-C13-C14-O15 -143°; C5 on C6 equatorial; N9 on C8 equatorial; C14 on C13 axial,8.64

C#C[C@H](CC[C@H]1S[C@@H](NC)SC[C@H]1C(=O)CS)[C@H]1CCN[C@@H]1F:

conformer,shape,relative energy (kJ/mol)
1,C2-C3-C4-C5 148°; C3-C4-C5-C6 180°; C4-C5-C6-S7 169°; S7-C8-N9-C10 71°; C12-C13-C14-O15 -78°; C5 on C6 equatorial; N9 on C8 equatorial; C14 on C13 axial,0.00
2,C2-C3-C4-C5 177°; C3-C4-C5-C6 -173°; C4-C5-C6-S7 76°; S7-C8-N9-C10 -70°; C12-C13-C14-O15 151°; C5 on C6 equatorial; N9 on C8 equatorial; C14 on C13 axial,1.21
3,C2-C3-C4-C5 -80°; C3-C4-C5-C6 62°; C4-C5-C6-S7 69°; S7-C8-N9-C10 -78°; C12-C13-C14-O15 -141°; C5 on C6 equatorial; N9 on C8 equatorial; C14 on C13 axial,11.95
4,C2-C3-C4-C5 -82°; C3-C4-C5-C6 62°; C4-C5-C6-S7 74°; S7-C8-N9-C10 71°; C12-C13-C14-O15 -26°; C5 on C6 equatorial; N9 on C8 equatorial; C14 on C13 axial,15.31
5,C2-C3-C4-C5 87°; C3-C4-C5-C6 -61°; C4-C5-C6-S7 95°; S7-C8-N9-C10 -77°; C12-C13-C14-O15 154°; C5 on C6 equatorial; N9 on C8 equatorial; C14 on C13 axial,15.33